Geometry of C=CO[C@H](C)/C=C/CN, C7H13NO, calculated (isolated molecules, Å, at the energy minimum):

22
C7H13NO
C 0.6327 0.1786 0.2905
C -1.7650 0.2697 -1.8648
H 0.1750 -3.1274 -0.6025
C 0.4495 2.5513 1.0340
H -2.3389 -0.0761 -2.7095
C -0.1599 1.4458 0.1960
C 1.0087 -2.1848 1.0038
H 1.6283 0.2176 -0.1424
H -1.1925 1.2644 0.5080
O -0.1610 1.9403 -1.1470
H 0.4582 2.2607 2.0826
C -0.9536 1.3130 -2.0483
H 0.7767 -4.1592 0.5024
C 0.2039 -0.9314 0.8875
H 2.0010 -2.0145 0.5718
H -0.8616 1.7919 -3.0130
H -0.8014 -0.9732 1.2961
H -1.8715 -0.2515 -0.9284
N 0.2715 -3.2907 0.3912
H -0.1237 3.4690 0.9200
H 1.1498 -2.4314 2.0578
H 1.4738 2.7380 0.7141

Rotational constants (GHz): 2.236, 0.934, 0.703